Computed geometry (gas phase, Å, at the energy minimum)

54
C18H30BrN5
H 0.9111 1.9872 0.6283
H -1.9221 -2.6652 -0.4284
C -0.2847 0.4150 -0.1828
N 4.3269 -3.5921 -1.5843
C 4.1760 -4.8982 -1.8882
C -0.9738 4.0085 0.3083
H 5.6976 -5.0715 -3.3595
H -1.8904 -1.4525 -1.6849
H 0.2661 -3.8604 0.2201
C -2.3365 1.8629 3.7397
C 5.3504 -5.6040 -2.4768
C 0.8374 -3.0723 -0.2705
C -0.9365 1.1768 -1.3464
H 1.1096 -2.3284 0.4777
H -3.3003 4.3601 1.7487
H -3.9925 2.3273 2.6624
H -0.9031 0.5154 -2.2147
H -0.5628 4.6339 -1.6893
H -2.8986 1.1609 4.3524
C -1.0006 3.7611 -1.1990
C -0.2935 2.5155 -1.7339
H 5.0785 -6.6209 -2.7382
H 0.7599 2.5270 -1.4408
N 3.0631 -5.5952 -1.6963
H 0.5710 -1.6628 -1.8797
H -2.1582 -0.4127 0.4872
H 0.6486 0.0038 -0.5829
H -0.1683 2.6325 2.5591
N 2.0091 -4.9802 -1.1588
H -1.6612 2.4199 4.3934
H -2.0457 3.7239 -1.5230
C -0.0132 -2.4345 -1.3722
C -1.3212 -1.8522 -0.8437
H -1.9997 1.3316 -1.1435
H -0.7487 -1.2204 1.1405
H -0.2363 -3.1990 -2.1188
H 0.7604 0.5958 1.6687
C 3.2822 -3.0114 -1.0687
H 0.0622 4.0880 0.6525
H -2.4178 2.4124 0.5508
Br 3.4485 -1.1762 -0.6363
N -1.5100 1.1132 2.8058
C -1.1572 -0.7738 0.2306
H -1.9082 4.3577 2.8212
C -0.7907 2.0117 1.8991
C 0.1933 1.2578 1.0085
C -2.5687 3.7112 2.2327
C 2.0743 -3.6951 -0.8302
H -2.0951 0.4802 2.2754
N -3.2611 2.8243 3.1579
H -1.4147 4.9956 0.4777
H -0.2970 2.5963 -2.8224
C -1.7264 2.9891 1.1742
H 6.1684 -5.6177 -1.7585
SMILES: Cc1nnc(CCCC[C@H]2CCCC[C@@H]3CNCN[C@H]3C2)c(Br)n1

46
C14H27N3OSi
C -1.9543 1.6914 -2.7226
H -1.7853 -2.2827 3.4259
C -2.0755 2.1509 -1.4085
H 4.1548 0.7892 1.5969
O 0.6191 1.3564 1.8901
C -1.4397 1.4515 -0.3822
H -3.4732 3.5712 -1.8004
C -0.6908 0.3078 -0.6615
H 0.0805 0.9066 2.5515
H 1.0400 2.2737 -1.8461
H 0.9408 -2.7826 0.9456
Si 2.3936 1.0865 -0.1244
H -2.4356 2.2339 -3.5259
H -1.1292 0.2024 -4.0144
C -2.1514 -2.6242 2.4584
H 2.2904 -0.5546 -1.9892
H -1.4836 1.8267 0.6319
H 1.2313 3.2444 -0.3847
C -1.2122 0.5513 -2.9944
N -0.0080 -0.4147 0.3781
H 2.5709 3.0994 -1.5261
C 1.7422 2.5599 -1.0629
C -1.6532 -2.8204 0.0192
H 0.5499 -2.7303 2.6731
H -2.5784 -2.3046 -0.2433
C 0.1886 -3.0364 1.6914
H -0.9230 -2.6327 -0.7648
H 3.9024 0.1437 -1.8363
H -1.8552 -3.8917 0.0518
H -2.3528 -3.6930 2.5170
N -2.7548 3.3391 -1.1355
C 1.0752 0.3165 1.0193
H -3.0851 3.4222 -0.1889
H -1.7972 -0.4197 1.2841
C -0.5802 -0.1479 -1.9714
H 0.0528 -4.1180 1.6906
H -0.0049 -1.0385 -2.1747
C -1.1258 -2.3413 1.3689
H 1.5921 -0.4353 1.6287
N -0.9016 -0.8823 1.4122
H 3.3761 -1.1092 -0.7131
C 3.7518 1.6327 1.0340
H 4.5748 2.0895 0.4819
H 3.3723 2.3630 1.7487
C 3.0460 -0.2330 -1.2741
H -3.0949 -2.1169 2.2460
SMILES: CC(C)(C)NN(c1cccc(N)c1)[C@H](O)[Si](C)(C)C

21
C6H11N3O
H 1.4401 0.9445 -2.4262
O -1.4559 -0.2936 -2.5235
N 0.5593 0.6850 -2.8303
C -0.3946 1.2193 0.4624
H 1.1339 -0.6432 1.7160
H 0.1624 -2.0687 1.3739
C -0.3040 -0.1259 -2.1670
H 0.0777 -1.8744 -1.0460
H 1.3275 -0.6436 -0.8412
C 0.9791 1.7031 0.3222
H -0.7768 1.5073 1.4403
H -1.0020 1.7012 -0.3037
C -0.4616 -0.3094 0.3245
H -1.5197 -0.5657 0.2335
C 0.2520 -0.8048 -0.9326
C 0.1099 -0.9907 1.5617
N 2.0796 2.0208 0.1595
H 0.2001 1.2222 -3.5990
H -1.5514 -1.1385 2.7446
N -0.6716 -0.6397 2.7437
H -0.1840 -0.9052 3.5872
SMILES: N#CC[C@H](CN)CC(N)=O